## Bond lengths and angles (computed, isolated molecules, atoms numbered as in the SMILES, hydrogens last)

### C=C[C@H]1C[C@H](O)C[C@H](OC(F)(F)F)N[C@H]1SC

bond: length (Å)
C1=C2: 1.332
C2-C3: 1.505
C3-C4: 1.528
C4-C5: 1.524
C5-O6: 1.426
C5-C7: 1.529
C7-C8: 1.518
C8-O9: 1.494
O9-C10: 1.328
C10-F11: 1.349
C10-F12: 1.323
C10-F13: 1.342
C8-N14: 1.402
N14-C15: 1.457
C15-S16: 1.809
S16-C17: 1.802
C15-C3: 1.537

angle: value (degrees)
C1-C2-C3: 126.5
C2-C3-C4: 114.5
C2-C3-C15: 110.9
C4-C3-C15: 110.8
C3-C4-C5: 117.3
C4-C5-O6: 104.2
C4-C5-C7: 112.9
O6-C5-C7: 109.7
C5-C7-C8: 114.1
C7-C8-O9: 103.7
C7-C8-N14: 113.4
O9-C8-N14: 113.5
C8-O9-C10: 115.2
O9-C10-F11: 112.9

### C=C[C@H]1C[C@H](O)C[C@H](OC(F)(F)F)N[C@@H]1SC

bond: length (Å)
C1=C2: 1.332
C2-C3: 1.505
C3-C4: 1.522
C4-C5: 1.534
C5-O6: 1.425
C5-C7: 1.525
C7-C8: 1.510
C8-O9: 1.483
O9-C10: 1.328
C10-F11: 1.322
C10-F12: 1.351
C10-F13: 1.340
C8-N14: 1.412
N14-C15: 1.444
C15-S16: 1.828
S16-C17: 1.797
C15-C3: 1.561

angle: value (degrees)
C1-C2-C3: 126.5
C2-C3-C4: 114.5
C2-C3-C15: 107.6
C4-C3-C15: 112.0
C3-C4-C5: 113.4
C4-C5-O6: 111.0
C4-C5-C7: 115.0
O6-C5-C7: 108.3
C5-C7-C8: 114.8
C7-C8-O9: 104.5
C7-C8-N14: 113.2
O9-C8-N14: 113.1
C8-O9-C10: 114.8
O9-C10-F11: 109.3

### C=C[C@H]1C[C@H](O)C[C@@H](OC(F)(F)F)N[C@H]1SC

bond: length (Å)
C1=C2: 1.332
C2-C3: 1.500
C3-C4: 1.539
C4-C5: 1.524
C5-O6: 1.428
C5-C7: 1.527
C7-C8: 1.514
C8-O9: 1.441
O9-C10: 1.335
C10-F11: 1.319
C10-F12: 1.339
C10-F13: 1.344
C8-N14: 1.448
N14-C15: 1.469
C15-S16: 1.808
S16-C17: 1.804
C15-C3: 1.534

angle: value (degrees)
C1-C2-C3: 124.2
C2-C3-C4: 107.9
C2-C3-C15: 112.0
C4-C3-C15: 112.4
C3-C4-C5: 117.8
C4-C5-O6: 108.3
C4-C5-C7: 114.2
O6-C5-C7: 112.4
C5-C7-C8: 116.3
C7-C8-O9: 105.9
C7-C8-N14: 112.6
O9-C8-N14: 107.6
C8-O9-C10: 115.7
O9-C10-F11: 108.6

### C=C[C@H]1C[C@@H](O)C[C@H](OC(F)(F)F)N[C@H]1SC

bond: length (Å)
C1=C2: 1.332
C2-C3: 1.499
C3-C4: 1.539
C4-C5: 1.527
C5-O6: 1.423
C5-C7: 1.528
C7-C8: 1.517
C8-O9: 1.486
O9-C10: 1.328
C10-F11: 1.348
C10-F12: 1.323
C10-F13: 1.341
C8-N14: 1.420
N14-C15: 1.469
C15-S16: 1.806
S16-C17: 1.804
C15-C3: 1.533

angle: value (degrees)
C1-C2-C3: 124.1
C2-C3-C4: 109.4
C2-C3-C15: 112.2
C4-C3-C15: 111.5
C3-C4-C5: 116.2
C4-C5-O6: 110.5
C4-C5-C7: 112.3
O6-C5-C7: 108.4
C5-C7-C8: 117.8
C7-C8-O9: 106.1
C7-C8-N14: 114.9
O9-C8-N14: 111.4
C8-O9-C10: 115.2
O9-C10-F11: 112.8

### COc1ccc(Cc2ccccc2)s1

bond: length (Å)
C1-O2: 1.418
O2-C3: 1.348
C3:C4: 1.364
C4:C5: 1.431
C5:C6: 1.360
C6-C7: 1.496
C7-C8: 1.514
C8:C9: 1.395
C9:C10: 1.389
C10:C11: 1.392
C11:C12: 1.389
C12:C13: 1.391
C6:S14: 1.734
S14:C3: 1.728
C13:C8: 1.393

angle: value (degrees)
C1-O2-C3: 114.2
O2-C3-C4: 130.9
O2-C3-S14: 116.6
C4-C3-S14: 112.5
C3-C4-C5: 111.2
C4-C5-C6: 114.1
C5-C6-C7: 128.3
C5-C6-S14: 110.8
C7-C6-S14: 120.8
C6-C7-C8: 114.3
C7-C8-C9: 120.9
C7-C8-C13: 120.3
C9-C8-C13: 118.8
C8-C9-C10: 120.6

### CC(=O)NCc1nnsc1N

bond: length (Å)
C1-C2: 1.505
C2=O3: 1.227
C2-N4: 1.349
N4-C5: 1.456
C5-C6: 1.494
C6:N7: 1.360
N7:N8: 1.281
N8:S9: 1.707
S9:C10: 1.704
C10-N11: 1.369
C10:C6: 1.384

angle: value (degrees)
C1-C2-O3: 121.4
C1-C2-N4: 116.4
O3-C2-N4: 122.2
C2-N4-C5: 121.7
N4-C5-C6: 114.4
C5-C6-N7: 119.8
C5-C6-C10: 126.3
N7-C6-C10: 113.9
C6-N7-N8: 115.5
N7-N8-S9: 110.4
N8-S9-C10: 93.1
S9-C10-N11: 126.0
S9-C10-C6: 107.1
N11-C10-C6: 126.9